Computed conformers (gas phase, atoms numbered as in the SMILES, hydrogens last, ±0.1 kcal/mol)

C[C@H]1C[C@H](C)[C@](C)(S)c2nn[nH]c2N1:

| conformer | shape | energy above the lowest (kcal/mol) |
| --- | --- | --- |
| 1 | C4-C6-S8-H28 -178° | 0.00 |
| 2 | C4-C6-S8-H28 -77° | 0.94 |
| 3 | C4-C6-S8-H28 58° | 2.35 |

C[C@H]1C[C@H](C)[C@@](C)(S)c2nn[nH]c2N1:

| conformer | shape | energy above the lowest (kcal/mol) |
| --- | --- | --- |
| 1 | C4-C6-S8-H28 -177° | 0.00 |
| 2 | C4-C6-S8-H28 156° | 1.80 |
| 3 | C4-C6-S8-H28 152° | 2.31 |
| 4 | C4-C6-S8-H28 -67° | 4.04 |
| 5 | C4-C6-S8-H28 -70° | 4.58 |

C[C@H]1C[C@@H](C)Nc2[nH]nnc2[C@]1(C)S:

| conformer | shape | energy above the lowest (kcal/mol) |
| --- | --- | --- |
| 1 | C11-C12-S14-H30 59° | 0.00 |
| 2 | C11-C12-S14-H30 38° | 0.00 |
| 3 | C11-C12-S14-H30 174° | 0.68 |
| 4 | C11-C12-S14-H30 177° | 2.70 |

C[C@H]1C[C@H](C)[C@H](C)O1:

| conformer | shape | energy above the lowest (kcal/mol) |
| --- | --- | --- |
| 1 | differs in other angles | 0.00 |
| 2 | differs in other angles | 0.56 |

C[C@H]1C[C@@H](C)O[C@H]1C:

| conformer | shape | energy above the lowest (kcal/mol) |
| --- | --- | --- |
| 1 | differs in other angles | 0.00 |
| 2 | differs in other angles | 0.30 |

C[C@H]1C[C@@H](C)O[C@@H]1C:

| conformer | shape | energy above the lowest (kcal/mol) |
| --- | --- | --- |
| 1 | differs in other angles | 0.00 |
| 2 | differs in other angles | 1.37 |